# Heats of reaction (calculated, isolated molecules, 298.15 K, ±0.5 kcal/mol)

reaction                             type                                  ΔH (kcal/mol)
C#CCOCCC + C = C#CCOC + CCC          exchange of groups with methane       5.8
C#CCOCCC + ClCl = C#CCOCCCCl + Cl    chlorination of a saturated carbon    -29.4
C#CCOCCC + ClCl = C#CCOC(Cl)CC + Cl  chlorination of a saturated carbon    -35.0
C#CCOCCC + [H][H] = C=CCOCCC         hydrogenation of the C#C bond to C=C  -41.8
C#CCOCCO + C = C#CCOCC + CO          exchange of groups with methane       6.5
C#CCOCCO + ClCl = C#CCOC(Cl)CO + Cl  chlorination of a saturated carbon    -34.0
C#CCOCCO + C = C#CC + COCCO          exchange of groups with methane       1.6
C#CCOCCO = C#CCOCC=O + [H][H]        loss of hydrogen from the alcohol     20.7
C#CCOCCl + ClCl = C#CC(Cl)OCCl + Cl  chlorination of a saturated carbon    -27.7
C#CCOCCl + ClCl = C#CCOC(Cl)Cl + Cl  chlorination of a saturated carbon    -26.8
C#CCOCCl + C = C#CC + COCCl          exchange of groups with methane       1.4
C#CCOCCl + [H][H] = C=CCOCCl         hydrogenation of the C#C bond to C=C  -42.5
C#CCOCN + ClCl = C#CC(Cl)OCN + Cl    chlorination of a saturated carbon    -29.9
C#CCOCN + ClCl = C#CCOC(N)Cl + Cl    chlorination of a saturated carbon    -34.6
C#CCOCN + C = C#CC + COCN            exchange of groups with methane       1.6
C#CCOCN + [H][H] = C=CCOCN           hydrogenation of the C#C bond to C=C  -42.0